Calculated tautomeric equilibria (isolated molecules, 298.15 K, ±1.7 to 4 kJ/mol):

tautomer A: tautomer B, ΔH (A to B) (kJ/mol), ΔG (A to B) (kJ/mol), B at equilibrium (%)
- CC(C)OC(O)=CCN: CC(C)OC(=O)CCN, -95.2, -96.7, >99
- CCc1cccc(C=CC=[N+]([O-])O)c1: CCc1cccc(C=CC[N+](=O)[O-])c1, -21.6, -22.3, >99
- S=c1[nH]c(C2CC2)cs1: Sc1nc(C2CC2)cs1, 14.8, 12.6, <1
- CC(=O)N=C1C=c2c(Cl)noc2=C(C(=CC#N)S(N)(=O)=O)C1C=O: CC(=O)Nc1cc2c(Cl)noc2c(C(=CC#N)S(N)(=O)=O)c1C=O, -186.3, -183.8, >99
- C=C(O)N=C1C=c2c(Cl)noc2=C(C(=CC#N)S(N)(=O)=O)C1C=O: CC(=O)Nc1cc2c(Cl)noc2c(C(=CC#N)S(N)(=O)=O)c1C=O, -249.3, -253.7, >99
- CC(O)=Nc1cc2c(Cl)noc2c(C(=CC#N)S(N)(=O)=O)c1C=O: CC(=O)Nc1cc2c(Cl)noc2c(C(=CC#N)S(N)(=O)=O)c1C=O, -60.2, -61.2, >99
- N=C(O)CNC=CC=O: NC(=O)CN=CCC=O, -32.9, -36.0, >99
- N=C(O)CN=CC=CO: NC(=O)CN=CCC=O, -33.2, -40.0, >99
- N=C(O)CN=CCC=O: NC(=O)CN=CCC=O, -51.1, -52.6, >99
- NC(O)=CN=CC=CO: NC(=O)CN=CCC=O, -54.9, -61.4, >99
- COC(O)=CC(C)(C)c1ccccc1: COC(=O)CC(C)(C)c1ccccc1, -110.3, -109.5, >99
- C=C(O)CNS(=O)(=O)COC(C)=O: CC(=O)CNS(=O)(=O)COC(C)=O, -57.4, -58.2, >99
- C=C(O)CNS(=O)(=O)COC(=C)O: CC(=O)CNS(=O)(=O)COC(C)=O, -174.8, -177.0, >99
- CC(=O)OCS(=O)(=O)NC=C(C)O: CC(=O)CNS(=O)(=O)COC(C)=O, -37.2, -38.1, >99
- C=C(O)OCS(=O)(=O)NC=C(C)O: CC(=O)CNS(=O)(=O)COC(C)=O, -153.3, -155.1, >99